Calculated geometry and vibrations (isolated molecules, Å, at the energy minimum):

CC(=O)N1CC[C@@H](C(=O)O)CC1=O, C8H11NO4:

24
CC(=O)N1CC[C@@H](C(=O)O)CC1=O C8H11NO4
H 2.53 -1.11 -0.45
H 1.25 -0.95 1.69
O -1.70 1.76 0.04
C 0.19 1.25 -1.27
O -0.82 -1.20 -2.15
H -0.48 1.48 -2.10
C 1.13 0.10 -1.58
H 1.87 0.40 -2.32
H -2.46 0.57 3.51
C 1.81 -0.31 -0.28
C -1.05 -0.07 2.11
O -0.74 -1.01 2.80
H 0.78 2.14 -1.07
H -3.01 0.75 1.82
C 0.37 -1.07 -2.16
H -1.86 1.89 2.46
C 0.79 -0.79 0.72
H 0.37 -1.75 0.42
H 2.36 0.55 0.11
O 1.20 -2.00 -2.66
H 0.65 -2.73 -2.98
N -0.31 0.17 0.92
C -2.17 0.85 2.50
C -0.71 1.07 -0.06

Harmonic vibrations (cm^-1): 23, 44, 62, 71, 156, 228, 255, 265, 273, 339, 349, 394, 411, 472, 534, 571, 586, 608, 619, 630, 686, 713, 766, 842, 890, 922, 961, 986, 1027, 1053, 1068, 1083, 1132, 1162, 1186, 1193, 1239, 1266, 1297, 1318, 1333, 1338, 1369, 1386, 1413, 1428, 1445, 1460, 1462, 1483, 1496, 1526, 1755, 1764, 1814, 3046, 3055, 3056, 3072, 3081, 3115, 3136, 3136, 3155, 3173, 3768
Zero-point energy: 508 kJ/mol
Entropy at 298.15 K (vibrations below 60 cm^-1 counted as 60): 458.6 J/(mol K)
Rotational constants (GHz): 1.426, 0.578, 0.510

CC(=O)N1CC[C@@H](C(C)(C)C)CC1=O, C11H19NO2:

33
CC(=O)N1CC[C@@H](C(C)(C)C)CC1=O C11H19NO2
H 0.97 -0.87 0.82
C 3.05 0.33 -0.46
H 1.48 -2.43 -1.78
H 1.06 1.60 0.84
C 1.86 -0.40 -1.06
H 0.71 -0.30 -2.92
H 2.46 -2.35 -0.31
H 3.28 -0.05 0.54
C 0.66 -0.33 -0.09
H 3.94 0.18 -1.08
H -1.28 -1.78 1.30
H -1.03 -0.43 -1.42
C 0.27 1.08 0.31
H -3.04 1.86 3.29
H -2.58 -1.48 0.17
C 2.25 -1.87 -1.27
C -0.62 -1.00 -0.59
H 2.88 1.40 -0.38
O -3.77 -0.76 1.98
C -0.96 1.23 1.18
H 2.40 0.14 -3.08
H -3.53 2.37 1.69
N -1.91 0.22 1.14
C -1.63 -1.09 0.53
C 1.53 0.22 -2.42
C -3.13 0.27 1.86
H 1.27 1.27 -2.34
C -3.63 1.57 2.41
O -1.09 2.23 1.86
H 0.06 1.68 -0.59
H -0.43 -2.01 -0.95
H -4.66 1.41 2.69
H 3.16 -1.92 -1.88

Harmonic vibrations (cm^-1): 28, 36, 65, 83, 148, 181, 229, 239, 243, 247, 266, 280, 281, 325, 337, 379, 400, 415, 445, 465, 489, 524, 582, 610, 636, 654, 699, 775, 848, 916, 938, 947, 951, 956, 961, 990, 1019, 1033, 1055, 1065, 1069, 1117, 1150, 1184, 1195, 1220, 1245, 1276, 1285, 1292, 1305, 1327, 1340, 1349, 1386, 1404, 1405, 1409, 1412, 1432, 1433, 1461, 1468, 1483, 1489, 1492, 1493, 1500, 1515, 1518, 1527, 1528, 1753, 1756, 2988, 3027, 3029, 3034, 3037, 3042, 3047, 3073, 3099, 3101, 3103, 3106, 3112, 3114, 3117, 3131, 3133, 3156, 3172
Zero-point energy: 763 kJ/mol
Entropy at 298.15 K (vibrations below 60 cm^-1 counted as 60): 502.5 J/(mol K)
Rotational constants (GHz): 1.509, 0.376, 0.328

CC(=O)N1CC[C@@H](C(F)(F)F)CC1=O, C8H10F3NO2:

24
CC(=O)N1CC[C@@H](C(F)(F)F)CC1=O C8H10F3NO2
C -2.07 -1.50 -1.88
O 1.91 2.58 0.89
O 0.33 -0.84 2.28
N 0.72 0.68 0.61
H -1.52 -1.74 0.89
C -0.77 -1.29 0.24
F -1.20 -2.36 -2.42
F -2.66 -0.85 -2.89
F -3.01 -2.22 -1.26
H -0.51 2.04 -0.41
C 0.12 -0.46 1.14
C -0.31 0.27 -1.62
H 3.21 1.55 2.71
H -2.18 0.13 -0.58
H 1.69 0.89 3.37
C 1.66 1.47 1.31
H 2.67 -0.12 2.35
H -0.14 -2.09 -0.14
H 0.48 -0.39 -1.96
H -0.70 0.80 -2.49
C 0.24 1.29 -0.65
H 1.08 1.82 -1.08
C -1.39 -0.54 -0.93
C 2.36 0.90 2.51

Harmonic vibrations (cm^-1): 32, 55, 73, 98, 133, 167, 223, 242, 249, 276, 310, 370, 413, 428, 462, 478, 548, 567, 573, 618, 636, 650, 693, 712, 830, 911, 931, 946, 980, 1034, 1046, 1068, 1102, 1155, 1167, 1181, 1196, 1216, 1268, 1290, 1301, 1310, 1325, 1341, 1357, 1394, 1413, 1429, 1442, 1462, 1476, 1484, 1503, 1528, 1760, 1762, 3045, 3048, 3054, 3064, 3073, 3117, 3137, 3143, 3156, 3173
Zero-point energy: 482 kJ/mol
Entropy at 298.15 K (vibrations below 60 cm^-1 counted as 60): 473.5 J/(mol K)
Rotational constants (GHz): 1.603, 0.363, 0.317

CC(=O)N1CC[C@@H](Cl)CC1=O, C7H10ClNO2:

21
CC(=O)N1CC[C@@H](Cl)CC1=O C7H10ClNO2
H -2.21 -1.91 -0.85
C -0.09 -2.21 -0.58
H 0.85 -1.89 1.30
H -0.17 -3.27 -0.39
O -1.18 2.57 -0.31
H 0.47 3.80 1.02
C -0.20 2.03 0.14
H -1.61 -1.64 0.78
H -1.25 0.15 -1.66
N -0.10 0.62 0.03
H -2.16 0.52 -0.21
H 1.16 2.33 1.79
C 1.01 -1.60 0.26
Cl 0.31 -2.06 -2.32
O 2.13 0.46 0.53
C -1.29 -0.01 -0.58
C 0.87 2.80 0.85
C 1.08 -0.08 0.26
C -1.39 -1.49 -0.28
H 1.77 2.85 0.24
H 1.99 -1.95 -0.04

Harmonic vibrations (cm^-1): 34, 66, 74, 178, 242, 249, 278, 318, 345, 390, 407, 480, 552, 557, 591, 622, 663, 689, 748, 874, 923, 944, 975, 1026, 1049, 1063, 1068, 1127, 1176, 1189, 1229, 1265, 1297, 1313, 1337, 1348, 1384, 1395, 1413, 1436, 1459, 1462, 1484, 1486, 1526, 1760, 1762, 3038, 3043, 3074, 3077, 3112, 3117, 3139, 3144, 3157, 3174
Zero-point energy: 445 kJ/mol
Entropy at 298.15 K (vibrations below 60 cm^-1 counted as 60): 424.5 J/(mol K)
Rotational constants (GHz): 1.677, 0.677, 0.576

CC(=O)N1CC[C@@H](O)CC1=O, C7H11NO3:

22
CC(=O)N1CC[C@@H](O)CC1=O C7H11NO3
H 2.93 0.46 -1.28
H -2.65 1.10 0.80
O 1.89 -1.20 0.20
H -1.08 1.80 1.21
C 0.87 -0.56 0.35
C 0.23 -0.49 1.72
C 2.34 0.08 -2.12
N 0.28 0.18 -0.67
C -1.12 0.62 -0.60
O -1.96 -1.39 1.18
C -1.27 -0.26 1.72
H -1.21 1.51 -1.22
H -1.75 -2.16 1.72
H 2.64 0.56 -3.05
H 0.72 0.34 2.25
H -1.75 -0.15 -1.04
C 0.88 0.35 -1.94
C -1.58 0.91 0.82
H 0.50 -1.40 2.24
H -1.61 -0.06 2.74
H 2.52 -0.99 -2.18
O 0.19 0.76 -2.85

Harmonic vibrations (cm^-1): 46, 77, 82, 188, 236, 252, 277, 291, 352, 373, 405, 422, 505, 559, 578, 603, 630, 688, 743, 860, 890, 930, 967, 1009, 1025, 1048, 1067, 1096, 1127, 1174, 1183, 1216, 1261, 1282, 1311, 1338, 1358, 1391, 1398, 1412, 1434, 1443, 1463, 1465, 1485, 1489, 1526, 1758, 1758, 3028, 3046, 3059, 3074, 3083, 3109, 3113, 3147, 3158, 3173, 3843
Zero-point energy: 480 kJ/mol
Entropy at 298.15 K (vibrations below 60 cm^-1 counted as 60): 421.4 J/(mol K)
Rotational constants (GHz): 1.932, 0.880, 0.682

CC(=O)N1CC[C@@H](S(C)(=O)=O)CC1=O, C8H13NO4S:

27
CC(=O)N1CC[C@@H](S(C)(=O)=O)CC1=O C8H13NO4S
C -0.93 3.57 0.90
H -1.87 3.03 0.92
C 0.71 -0.62 -1.32
C 0.36 -2.97 -0.66
H -1.36 -3.90 0.22
H 0.90 1.32 1.41
C 0.45 1.16 0.43
H -0.05 -0.16 -1.96
H -1.49 0.63 -0.32
H -1.43 0.68 1.45
H 0.04 -3.87 1.26
C -0.88 0.40 0.56
H -0.46 3.60 1.88
O 1.43 3.50 -0.20
O -1.22 -1.77 1.47
C -0.27 -4.00 0.23
N 0.08 -1.60 -0.43
H 1.40 -1.17 -1.96
H -1.08 4.58 0.51
H 2.20 -0.06 0.10
S 0.18 2.79 -0.24
C -0.70 -1.10 0.61
C 1.43 0.43 -0.50
H 1.94 1.13 -1.16
O 1.10 -3.27 -1.57
H 0.03 -4.97 -0.15
O -0.51 2.64 -1.50

Harmonic vibrations (cm^-1): 30, 52, 62, 82, 111, 171, 198, 222, 234, 241, 268, 312, 356, 359, 396, 415, 458, 504, 512, 559, 579, 598, 620, 679, 700, 743, 783, 887, 927, 946, 967, 977, 983, 1017, 1029, 1067, 1100, 1133, 1161, 1180, 1192, 1218, 1270, 1276, 1311, 1332, 1334, 1353, 1366, 1375, 1390, 1413, 1419, 1459, 1461, 1465, 1482, 1485, 1497, 1527, 1765, 1771, 3046, 3063, 3064, 3071, 3073, 3087, 3118, 3141, 3153, 3168, 3168, 3177, 3178
Zero-point energy: 570 kJ/mol
Entropy at 298.15 K (vibrations below 60 cm^-1 counted as 60): 495.5 J/(mol K)
Rotational constants (GHz): 1.489, 0.344, 0.303